Acidities (computed, isolated molecules, 298.15 K, from a machine-learned potential, ±0.5 kcal/mol):

C=Cc1cncc(N)c1:

ion formed          atom  deprotonation enthalpy (kcal/mol)
C=Cc1cncc([NH-])c1  N     359.4

CC(=O)CSCC#N:

ion formed         atom  deprotonation enthalpy (kcal/mol)
CC(=O)[CH-]SCC#N   C     344.0
CC(=O)CS[CH-]C#N   C     348.9
[CH2-]C(=O)CSCC#N  C     351.8

CC(=O)NCC(=O)OO:

ion formed            atom  deprotonation enthalpy (kcal/mol)
CC(=O)[N-]CC(=O)OO    N     339.9
CC(=O)NCC(=O)O[O-]    O     339.9
CC(=O)N[CH-]C(=O)OO   C     347.0
[CH2-]C(=O)NCC(=O)OO  C     356.6

OCC1OC1C(F)F:

ion formed       atom  deprotonation enthalpy (kcal/mol)
[O-]CC1OC1C(F)F  O     362.2